## Computed bonds broken and formed (gas phase, 298.15 K, bond dissociation enthalpies in kJ/mol, machine-learned potential, ±2 kJ/mol)

Cc1ccc(CO[SiH3])cc1 + Cl -> [SiH3]OCCl + Cc1ccccc1: ΔH 30.3 kJ/mol
  broken: C-C in Cc1ccc(CO[SiH3])cc1 418.7, Cl-H in Cl 431.1
  formed: C-Cl in [SiH3]OCCl 347.1, C-H in Cc1ccccc1 472.4

Cc1ccc([SiH2]OCC=O)cc1 + N -> N[SiH2]OCC=O + Cc1ccccc1: ΔH -62.9 kJ/mol
  broken: Si-C in Cc1ccc([SiH2]OCC=O)cc1 429.8, N-H in N 448.6
  formed: Si-N in N[SiH2]OCC=O 468.9, C-H in Cc1ccccc1 472.4

ClC[SiH2]OCCc1ccccc1 + Br -> BrCCc1ccccc1 + O[SiH2]CCl: ΔH -22.5 kJ/mol
  broken: C-O in ClC[SiH2]OCCc1ccccc1 416.5, Br-H in Br 364.7
  formed: C-Br in BrCCc1ccccc1 300.5, O-H in O[SiH2]CCl 503.2